A relaxed molecule: computed positions (Å); atoms in the order of the SMILES, hydrogens last

## C=C[C@@H](CF)S/C=C\Cl

Bonds of each atom but hydrogen, with their lengths:
C1: C2 1.334, H10 1.079, H11 1.080
C2: C1 1.334, C3 1.498, H12 1.084
C3: C2 1.498, C4 1.513, S6 1.826, H13 1.094
C4: C3 1.513, F5 1.387, H14 1.091, H15 1.088
F5: C4 1.387
S6: C3 1.826, C7 1.743
C7: S6 1.743, C8 1.332, H16 1.080
C8: C7 1.332, Cl9 1.723, H17 1.076
Cl9: C8 1.723

Angles: C1–C2–C3 126°, C2–C3–C4 116°, C2–C3–S6 111°, C4–C3–S6 113°, C3–C4–F5 111°, C3–S6–C7 101°, S6–C7–C8 123°, C7–C8–Cl9 122°

atom x y z
C1 1.687 -1.388 0.600
C2 1.436 -0.553 -0.409
C3 0.137 -0.438 -1.147
C4 -0.903 -1.488 -0.821
F5 -1.335 -1.384 0.493
S6 -0.525 1.262 -1.069
C7 -0.582 1.522 0.654
C8 -0.994 2.662 1.205
Cl9 -1.517 4.004 0.259
H10 2.661 -1.401 1.065
H11 0.939 -2.062 0.990
H12 2.209 0.127 -0.747
H13 0.339 -0.539 -2.217
H14 -0.483 -2.486 -0.951
H15 -1.774 -1.364 -1.461
H16 -0.265 0.708 1.289
H17 -1.028 2.820 2.269